## Computed bond strengths (isolated molecules, 298.15 K, machine-learned potential, ±0.5 kcal/mol)

### Cc1cc(CCO)on1

bond	radicals formed	bond dissociation enthalpy (kcal/mol)
C-C	[CH2]c1cc(C)no1 + [CH2]O	75.2
C-H	Cc1cc([CH]CO)on1 + [H]	89.0
C-H	[CH2]c1cc(CCO)on1 + [H]	93.5
C-H	Cc1cc(C[CH]O)on1 + [H]	95.1
C-O	[CH2]Cc1cc(C)no1 + [OH]	95.4
O-H	Cc1cc(CC[O])on1 + [H]	106.2
C-C	[CH3] + OCCc1c[c]no1	110.0
C-C	Cc1c[c]on1 + [CH2]CO	112.1
C-H	Cc1[c]c(CCO)on1 + [H]	121.1

### CCCC(N)CC=O

bond	radicals formed	bond dissociation enthalpy (kcal/mol)
C-C	CCC[CH]N + [CH2]C=O	76.1
C-C	[CH2]CC + N[CH]CC=O	80.9
C-C	[CH2]C(N)CCC + [CH]=O	84.1
C-N	CCC[CH]CC=O + [NH2]	86.0
C-C	[CH3] + [CH2]CC(N)CC=O	87.6
C-C	[CH2]C + [CH2]C(N)CC=O	87.7
C-H	CCCC(N)C[C]=O + [H]	88.2
C-H	CCC[C](N)CC=O + [H]	90.1
C-H	CCCC(N)[CH]C=O + [H]	90.8
C-H	C[CH]CC(N)CC=O + [H]	96.7
C-H	CC[CH]C(N)CC=O + [H]	99.1
C-H	[CH2]CCC(N)CC=O + [H]	100.5
N-H	CCCC([NH])CC=O + [H]	100.8

### CC(C)OC(=O)CCN

bond	radicals formed	bond dissociation enthalpy (kcal/mol)
C-C	[CH2]C(=O)OC(C)C + [CH2]N	80.3
C-N	[CH2]CC(=O)OC(C)C + [NH2]	87.0
C-C	[CH3] + C[CH]OC(=O)CCN	89.7
C-O	C[CH]C + NCCC([O])=O	91.5
C-H	CC(C)OC(=O)C[CH]N + [H]	92.1
C-C	CC(C)O[C]=O + [CH2]CN	94.6
C-H	CC(C)OC(=O)[CH]CN + [H]	95.5
C-H	C[C](C)OC(=O)CCN + [H]	99.3
N-H	CC(C)OC(=O)CC[NH] + [H]	101.0
C-O	CC(C)[O] + NCC[C]=O	102.0
C-H	[CH2]C(C)OC(=O)CCN + [H]	102.9